**Enthalpies of isomers (calculated, gas phase, 298.15 K, ±0.2 kcal/mol)**

C11H14O2S:

| isomer | enthalpy above the lowest of these (kcal/mol) |
| --- | --- |
| COc1ccc([C@H]2C[C@@H]2[S@@](C)=O)cc1 | 0.4 |
| COc1ccc([C@H]2C[C@H]2[S@](C)=O)cc1 | 1.7 |
| COc1ccc([C@H]2C[C@H]2[S@@](C)=O)cc1 | 2.5 |
| COc1ccc([C@H]2C[C@@H]2[S@](C)=O)cc1 | 0.0 |

C15H11NO:

| isomer | enthalpy above the lowest of these (kcal/mol) |
| --- | --- |
| C#CCC(=O)/C(=C/C=C)c1ccc(C#N)cc1 | 0.0 |
| C#CCC(=O)/C(=C\C=C)c1ccc(C#N)cc1 | 1.5 |

C11H17N3S:

| isomer | enthalpy above the lowest of these (kcal/mol) |
| --- | --- |
| NC[C@H]1CCC[C@@H](/C=C\c2cnsn2)C1 | 1.0 |
| NC[C@H]1CCC[C@@H](/C=C/c2cnsn2)C1 | 0.0 |
| NC[C@H]1CCC[C@H](/C=C\c2cnsn2)C1 | 2.3 |
| NC[C@H]1CCC[C@H](/C=C/c2cnsn2)C1 | 1.3 |

C12H20O:

| isomer | enthalpy above the lowest of these (kcal/mol) |
| --- | --- |
| CC(C)(C)CC(=O)/C=C/CC1CC1 | 0.0 |
| CC(C)(C)CC(=O)/C=C\CC1CC1 | 2.2 |